# Conformers (calculated, isolated molecules, atoms numbered as in the SMILES, hydrogens last, ±0.004 eV)

## N#CC[C@H](CC=O)CC1CC1

| conformer | shape | ΔE (eV) |
| --- | --- | --- |
| 1 | C2-C3-C4-C5 60°; C3-C4-C5-C6 65°; C4-C5-C6-O7 3°; C3-C4-C8-C9 -172°; C4-C8-C9-C10 78° | 0.000 |
| 2 | C2-C3-C4-C5 62°; C3-C4-C5-C6 163°; C4-C5-C6-O7 -7°; C3-C4-C8-C9 -61°; C4-C8-C9-C10 -145° | 0.011 |
| 3 | C2-C3-C4-C5 -59°; C3-C4-C5-C6 165°; C4-C5-C6-O7 -5°; C3-C4-C8-C9 -64°; C4-C8-C9-C10 162° | 0.032 |
| 4 | C2-C3-C4-C5 -56°; C3-C4-C5-C6 -63°; C4-C5-C6-O7 3°; C3-C4-C8-C9 -178°; C4-C8-C9-C10 146° | 0.036 |
| 5 | C2-C3-C4-C5 47°; C3-C4-C5-C6 66°; C4-C5-C6-O7 3°; C3-C4-C8-C9 61°; C4-C8-C9-C10 -93° | 0.041 |

## COC(=O)CC(=N)OCc1ccc(C)cc1

| conformer | shape | ΔE (eV) |
| --- | --- | --- |
| 1 | C1-O2-C3-O4 0°; O2-C3-C5-C6 173°; C3-C5-C6-N7 2°; C5-C6-O8-C9 178°; C6-O8-C9-C10 -86°; hydrogen bond N7-H···O4 2.05 Å | 0.000 |
| 2 | C1-O2-C3-O4 0°; O2-C3-C5-C6 179°; C3-C5-C6-N7 1°; C5-C6-O8-C9 -180°; C6-O8-C9-C10 -180°; hydrogen bond N7-H···O4 2.05 Å | 0.009 |
| 3 | C1-O2-C3-O4 -4°; O2-C3-C5-C6 -45°; C3-C5-C6-N7 116°; C5-C6-O8-C9 163°; C6-O8-C9-C10 -83° | 0.017 |
| 4 | C1-O2-C3-O4 -1°; O2-C3-C5-C6 165°; C3-C5-C6-N7 110°; C5-C6-O8-C9 174°; C6-O8-C9-C10 -172° | 0.051 |
| 5 | C1-O2-C3-O4 1°; O2-C3-C5-C6 -167°; C3-C5-C6-N7 -108°; C5-C6-O8-C9 -174°; C6-O8-C9-C10 174° | 0.051 |

## C/N=C(/C=O)Cc1ccc(OC)cc1

| conformer | shape | ΔE (eV) |
| --- | --- | --- |
| 1 | N2-C3-C4-O5 177°; N2-C3-C6-C7 -82°; C3-C6-C7-C8 -73°; C9-C10-O11-C12 1° | 0.000 |
| 2 | N2-C3-C4-O5 -179°; N2-C3-C6-C7 85°; C3-C6-C7-C8 -102°; C9-C10-O11-C12 -180° | 0.000 |
| 3 | N2-C3-C4-O5 -178°; N2-C3-C6-C7 83°; C3-C6-C7-C8 -106°; C9-C10-O11-C12 -1° | 0.003 |